Reaction energies, computed (gas phase, 298.15 K, ±3 kJ/mol)

reaction: ΔH (kJ/mol)
- O=C(C=CCC(F)(F)F)CCl + hydroxylamine, NO = ON=C(C=CCC(F)(F)F)CCl + water, O: -56.5
- O=C(C=CCC(F)(F)F)CCl + 1,3-butadiene, C=CC=C = O=C(CCl)C1CC=CCC1CC(F)(F)F: -160.3
- O=C(C=CCC(F)(F)F)CCl + hydrogen chloride, Cl = O=C(CCl)C(Cl)CCC(F)(F)F: -51.7
- O=C(C=CCC(F)(F)F)CCl + chlorine, ClCl = O=C(C=CCC(F)(F)F)C(Cl)Cl + hydrogen chloride, Cl: -107.8
- O=C(C=CCC(F)(F)F)CF + chlorine, ClCl = O=C(C=CC(Cl)C(F)(F)F)CF + hydrogen chloride, Cl: -98.2
- O=C(C=CCC(F)(F)F)CF + water, O = OC(O)(C=CCC(F)(F)F)CF: -26.1
- O=C(C=CCC(F)(F)F)CF + methane, C = CC(F)(F)F + CC=CC(=O)CF: -4.1
- O=C(C=CCC(F)(F)F)CF + hydrogen cyanide, C#N = N#CC(O)(C=CCC(F)(F)F)CF: -42.6
- O=C(C=CCC(F)(F)F)CO + water, O = OCC(O)(O)C=CCC(F)(F)F: -22.6
- O=C(C=CCC(F)(F)F)CO + bromine, BrBr = O=C(CO)C(Br)C(Br)CC(F)(F)F: -92.1
- O=C(C=CCC(F)(F)F)CO + hydrogen, [H][H] = O=C(CO)CCCC(F)(F)F: -122.6
- O=C(C=CCC(F)(F)F)CO + hydrogen chloride, Cl = O=C(CO)C(Cl)CCC(F)(F)F: -48.3
- O=C(C=CCC(F)(F)F)CS + hydrogen bromide, Br = O=C(CS)C(Br)CCC(F)(F)F: -64.5
- O=C(C=CCC(F)(F)F)CS + hydrogen bromide, Br = O=C(CS)CC(Br)CC(F)(F)F: -61.0
- O=C(C=CCC(F)(F)F)CS + chlorine, ClCl = O=C(C=CCC(F)(F)F)C(S)Cl + hydrogen chloride, Cl: -107.6
- O=C(C=CCC(F)(F)F)CS + hydrogen, [H][H] = O=C(CS)CCCC(F)(F)F: -124.2
- O=C(C=CCC(F)(F)F)C[N+](=O)[O-] + hydroxylamine, NO = O=[N+]([O-])CC(C=CCC(F)(F)F)=NO + water, O: -61.0
- O=C(C=CCC(F)(F)F)C[N+](=O)[O-] + hydrogen cyanide, C#N = N#CC(O)(C=CCC(F)(F)F)C[N+](=O)[O-]: -43.8
- O=C(C=CCC(F)(F)F)C[N+](=O)[O-] + water, O = O=C(CC(O)CC(F)(F)F)C[N+](=O)[O-]: -46.5
- O=C(C=CCC(F)(F)F)C[N+](=O)[O-] + hydrogen chloride, Cl = O=C(C[N+](=O)[O-])C(Cl)CCC(F)(F)F: -51.0
- O=C(C=CCC(F)(F)F)Cc1ccccc1 + methane, C = CC(F)(F)F + CC=CC(=O)Cc1ccccc1: -1.0
- O=C(C=CCC(F)(F)F)Cc1ccccc1 + methylamine, CN = CN=C(C=CCC(F)(F)F)Cc1ccccc1 + water, O: -5.9
- O=C(C=CCC(F)(F)F)Cc1ccccc1 + hydroxylamine, NO = ON=C(C=CCC(F)(F)F)Cc1ccccc1 + water, O: -53.9
- O=C(C=CCC(F)(F)F)Cc1ccccc1 + hydrogen bromide, Br = O=C(Cc1ccccc1)CC(Br)CC(F)(F)F: -61.1
- O=C(C=CCC1CC1)CC(F)(F)F + chlorine, ClCl = O=C(C=CCC1(Cl)CC1)CC(F)(F)F + hydrogen chloride, Cl: -123.4
- O=C(C=CCC1CC1)CC(F)(F)F + bromine, BrBr = O=C(CC(F)(F)F)C(Br)C(Br)CC1CC1: -101.9
- O=C(C=CCC1CC1)CC(F)(F)F + hydrogen bromide, Br = O=C(CC(F)(F)F)C(Br)CCC1CC1: -56.8
- O=C(C=CCC1CC1)CC(F)(F)F + hydroxylamine, NO = ON=C(C=CCC1CC1)CC(F)(F)F + water, O: -52.1
- O=C(C=CCC1CC1)CCc1ccccc1 + methanol, CO = COC(O)(C=CCC1CC1)CCc1ccccc1: -29.7
- O=C(C=CCC1CC1)CCc1ccccc1 + bromine, BrBr = O=C(CCc1ccccc1)C(Br)C(Br)CC1CC1: -113.2
- O=C(C=CCC1CC1)CCc1ccccc1 + methylamine, CN = CN=C(C=CCC1CC1)CCc1ccccc1 + water, O: -1.5
- O=C(C=CCC1CC1)CCc1ccccc1 + water, O = O=C(CCc1ccccc1)CC(O)CC1CC1: -41.8
- O=C(C=CCC1CC1)C[N+](=O)[O-] + methylamine, CN = CN=C(C=CCC1CC1)C[N+](=O)[O-] + water, O: -11.7
- O=C(C=CCC1CC1)C[N+](=O)[O-] + hydrogen bromide, Br = O=C(CC(Br)CC1CC1)C[N+](=O)[O-]: -63.0
- O=C(C=CCC1CC1)C[N+](=O)[O-] + chlorine, ClCl = O=C(C=CCC1CC1)C(Cl)[N+](=O)[O-] + hydrogen chloride, Cl: -97.1
- O=C(C=CCC1CC1)C[N+](=O)[O-] + water, O = O=C(C[N+](=O)[O-])C(O)CCC1CC1: -32.6
- O=C(C=CCCO)CC1CC1 + hydrogen bromide, Br = O=C(CC1CC1)C(Br)CCCO: -56.6
- O=C(C=CCCO)CC1CC1 + methylamine, CN = CN=C(C=CCCO)CC1CC1 + water, O: 3.1
- O=C(C=CCCO)CC1CC1 + water, O = O=C(CC1CC1)C(O)CCCO: -42.2
- O=C(C=CCCO)CC1CC1 + methane, C = CC=CCCO + O=CCC1CC1: 42.7
- O=C(C=CCCO)CCc1ccccc1 = O=CCC=CC(=O)CCc1ccccc1 + hydrogen, [H][H]: 75.0
- O=C(C=CCCO)CCc1ccccc1 + chlorine, ClCl = O=C(C=CC(Cl)CO)CCc1ccccc1 + hydrogen chloride, Cl: -121.9
- O=C(C=CCCO)CCc1ccccc1 + nitric acid, O[N+](=O)[O-] = O=C(C=CCCO)CCc1ccccc1[N+](=O)[O-] + water, O: -119.1
- O=C(C=CCCO)CCc1ccccc1 + methylamine, CN = CN=C(C=CCCO)CCc1ccccc1 + water, O: -2.9
- O=C(C=CCCO)CO + 1,3-butadiene, C=CC=C = O=C(CO)C1CC=CCC1CCO: -155.9
- O=C(C=CCCO)CO + methane, C = CC(=O)C=CCCO + methanol, CO: 28.6
- O=C(C=CCCO)CO = C=CC=CC(=O)CO + water, O: 20.0
- O=C(C=CCCO)CO + hydrogen chloride, Cl = O=C(CO)C(Cl)CCCO: -41.2